**Conformers (calculated, isolated molecules, atoms numbered as in the SMILES, hydrogens last, ±0.4 kJ/mol)**

O=[N+]([O-])c1ccc([C@H]2C=C(c3ccco3)C2)cc1:

conformer: shape | ΔE (kJ/mol)
1: O1-N2-C4-C5 -2°; C6-C7-C8-C9 -41°; C9-C10-C11-C12 178° | 0.00
2: O1-N2-C4-C5 -179°; C6-C7-C8-C9 -25°; C9-C10-C11-C12 -179° | 0.26
3: O1-N2-C4-C5 180°; C6-C7-C8-C9 -39°; C9-C10-C11-C12 0° | 3.94

OB(O)C1=C[C@H](CCl)C1:

1: H10-O1-B2-O3 -180°; O1-B2-O3-H11 0°; O1-B2-C4-C5 -178°; C5-C6-C7-Cl8 -169° | 0.00
2: H10-O1-B2-O3 180°; O1-B2-O3-H11 180°; O1-B2-C4-C5 -179°; C5-C6-C7-Cl8 -170° | 7.74
3: H10-O1-B2-O3 180°; O1-B2-O3-H11 -179°; O1-B2-C4-C5 -179°; C5-C6-C7-Cl8 -49° | 10.43
4: H10-O1-B2-O3 0°; O1-B2-O3-H11 1°; O1-B2-C4-C5 -176°; C5-C6-C7-Cl8 -170° | 11.37

OB(O)[C@H]1C=C(Br)C1:

1: H9-O1-B2-O3 -179°; O1-B2-O3-H10 0°; O1-B2-C4-C5 -32° | 0.00
2: H9-O1-B2-O3 -1°; O1-B2-O3-H10 -180°; O1-B2-C4-C5 -93° | 5.57
3: H9-O1-B2-O3 1°; O1-B2-O3-H10 180°; O1-B2-C4-C5 -31° | 6.71